Computed isomers (isolated molecules, 298.15 K)

**C8H11N3O2 (±2 kJ/mol)**

isomer: ΔH relative to the lowest isomer listed (kJ/mol)
- CCOc1ncc(NC(C)=O)cn1: 0
- CC(C)(C)c1nncnc1C(=O)O: 94
- c1cc(/N=N/[C@H]2CCCCO2)no1: 330

**C10H17N (±0.9 kJ/mol)**

- C1CN[C@H]2C[C@@H]3CCC[C@@]32C1: 0
- C1CN[C@H]2C[C@H]3CCC[C@]32C1: 35
- C1CN[C@H]2C[C@H]3CCC[C@@]32C1: 89
- C1CN[C@H]2C[C@@H]3CCC[C@]32C1: 259

**C5H9N3S (±1.7 kJ/mol)**

- CN(C)c1csc(N)n1: 0
- CSc1cc(CN)[nH]n1: 36
- CC(C)(C)c1nnns1: 78

**C16H17N3O2 (±1.3 kJ/mol)**

- CN(C)c1cccc(NC(=O)c2cccc(/C=N/O)c2)c1: 0
- CN(C)c1cccc(NC(=O)c2cccc(/C=N\O)c2)c1: 8